Heats of reaction, computed (isolated molecules, 298.15 K, from a machine-learned potential, ±0.04 eV)

{"reaction": "O=C(CCO)N=Cc1cccs1 + O[N+](=O)[O-] (nitric acid) ⇌ O=C(CCO)N=Cc1cc([N+](=O)[O-])cs1 + O (water)", "heat_of_reaction_ev": -1.184, "gibbs_energy_of_reaction_ev": -1.120}
{"reaction": "O=C(CCO)N=Cc1cccs1 + ClCl (chlorine) ⇌ O=C(CCO)N=Cc1ccc(Cl)s1 + Cl (hydrogen chloride)", "heat_of_reaction_ev": -1.099, "gibbs_energy_of_reaction_ev": -1.075}
{"reaction": "O=C(CCc1ccccc1)N=CB(O)O + [H][H] (hydrogen) ⇌ O=C(CCc1ccccc1)NCB(O)O", "heat_of_reaction_ev": -1.582, "gibbs_energy_of_reaction_ev": -1.242}
{"reaction": "O=C(CCc1ccccc1)N=CB(O)O + O[N+](=O)[O-] (nitric acid) ⇌ O=C(CCc1ccc([N+](=O)[O-])cc1)N=CB(O)O + O (water)", "heat_of_reaction_ev": -1.366, "gibbs_energy_of_reaction_ev": -1.260}